# Bonds broken and formed, calculated (gas phase, 298.15 K, bond dissociation enthalpies in kcal/mol, ±0.5 kcal/mol)

CC1CCC2CCC12 + hydrogen peroxide (OO) -> OC1CCC2CCC12 + methanol (CO); broken C-C in CC1CCC2CCC12 87.1, O-O in hydrogen peroxide (OO) 50.1; formed C-O in OC1CCC2CCC12 94.5, C-O in methanol (CO) 91.8; ΔH 137.2 - 186.3 = -49.1 kcal/mol